Computed dissociation curves (gas phase, molecules kept rigid in the shapes that they have in contact, zero with the same shapes far apart, ±0.004 eV)

CC/C=C/N and CNC, H···N

{"distance_angstrom": 1.74, "interaction_energy_ev": -0.094}
{"distance_angstrom": 1.94, "interaction_energy_ev": -0.213}
{"distance_angstrom": 2.14, "interaction_energy_ev": -0.240}
{"distance_angstrom": 2.34, "interaction_energy_ev": -0.225}
{"distance_angstrom": 2.54, "interaction_energy_ev": -0.196}
{"distance_angstrom": 2.84, "interaction_energy_ev": -0.150}
{"distance_angstrom": 3.14, "interaction_energy_ev": -0.110}
{"distance_angstrom": 3.64, "interaction_energy_ev": -0.066}
{"distance_angstrom": 4.14, "interaction_energy_ev": -0.040}
{"distance_angstrom": 5.14, "interaction_energy_ev": -0.017}
{"distance_angstrom": 6.14, "interaction_energy_ev": -0.008}
{"distance_angstrom": 8.14, "interaction_energy_ev": -0.003}

O=CC(=O)Cl and c1cc[nH]c1, Cl···C

{"distance_angstrom": 3.26, "interaction_energy_ev": -0.162}
{"distance_angstrom": 3.46, "interaction_energy_ev": -0.281}
{"distance_angstrom": 3.66, "interaction_energy_ev": -0.309}
{"distance_angstrom": 3.86, "interaction_energy_ev": -0.293}
{"distance_angstrom": 4.06, "interaction_energy_ev": -0.260}
{"distance_angstrom": 4.36, "interaction_energy_ev": -0.204}
{"distance_angstrom": 4.66, "interaction_energy_ev": -0.155}
{"distance_angstrom": 5.16, "interaction_energy_ev": -0.097}
{"distance_angstrom": 5.66, "interaction_energy_ev": -0.061}
{"distance_angstrom": 6.66, "interaction_energy_ev": -0.028}
{"distance_angstrom": 7.66, "interaction_energy_ev": -0.015}
{"distance_angstrom": 9.66, "interaction_energy_ev": -0.005}

O=C1NC[C@@H]1F and c1ccsc1, N···S

{"distance_angstrom": 3.06, "interaction_energy_ev": -0.134}
{"distance_angstrom": 3.26, "interaction_energy_ev": -0.226}
{"distance_angstrom": 3.46, "interaction_energy_ev": -0.248}
{"distance_angstrom": 3.66, "interaction_energy_ev": -0.235}
{"distance_angstrom": 3.86, "interaction_energy_ev": -0.209}
{"distance_angstrom": 4.16, "interaction_energy_ev": -0.164}
{"distance_angstrom": 4.46, "interaction_energy_ev": -0.124}
{"distance_angstrom": 4.96, "interaction_energy_ev": -0.076}
{"distance_angstrom": 5.46, "interaction_energy_ev": -0.047}
{"distance_angstrom": 6.46, "interaction_energy_ev": -0.020}
{"distance_angstrom": 7.46, "interaction_energy_ev": -0.010}
{"distance_angstrom": 9.46, "interaction_energy_ev": -0.003}

C[C@@H](F)C(N)=O and COC=O, C···O

{"distance_angstrom": 2.80, "interaction_energy_ev": -0.113}
{"distance_angstrom": 3.00, "interaction_energy_ev": -0.204}
{"distance_angstrom": 3.20, "interaction_energy_ev": -0.225}
{"distance_angstrom": 3.40, "interaction_energy_ev": -0.214}
{"distance_angstrom": 3.60, "interaction_energy_ev": -0.189}
{"distance_angstrom": 3.90, "interaction_energy_ev": -0.148}
{"distance_angstrom": 4.20, "interaction_energy_ev": -0.112}
{"distance_angstrom": 4.70, "interaction_energy_ev": -0.070}
{"distance_angstrom": 5.20, "interaction_energy_ev": -0.045}
{"distance_angstrom": 6.20, "interaction_energy_ev": -0.020}
{"distance_angstrom": 7.20, "interaction_energy_ev": -0.011}
{"distance_angstrom": 9.20, "interaction_energy_ev": -0.004}

N/N=C/C1CC1 and CN, N···N

{"distance_angstrom": 2.81, "interaction_energy_ev": -0.116}
{"distance_angstrom": 3.01, "interaction_energy_ev": -0.200}
{"distance_angstrom": 3.21, "interaction_energy_ev": -0.219}
{"distance_angstrom": 3.41, "interaction_energy_ev": -0.207}
{"distance_angstrom": 3.61, "interaction_energy_ev": -0.183}
{"distance_angstrom": 3.91, "interaction_energy_ev": -0.143}
{"distance_angstrom": 4.21, "interaction_energy_ev": -0.108}
{"distance_angstrom": 4.71, "interaction_energy_ev": -0.066}
{"distance_angstrom": 5.21, "interaction_energy_ev": -0.041}
{"distance_angstrom": 6.21, "interaction_energy_ev": -0.019}
{"distance_angstrom": 7.21, "interaction_energy_ev": -0.010}
{"distance_angstrom": 9.21, "interaction_energy_ev": -0.004}

OC[C@@H](Cl)CF and O, Cl···H

{"distance_angstrom": 2.16, "interaction_energy_ev": -0.178}
{"distance_angstrom": 2.36, "interaction_energy_ev": -0.295}
{"distance_angstrom": 2.56, "interaction_energy_ev": -0.324}
{"distance_angstrom": 2.76, "interaction_energy_ev": -0.306}
{"distance_angstrom": 2.96, "interaction_energy_ev": -0.267}
{"distance_angstrom": 3.26, "interaction_energy_ev": -0.200}
{"distance_angstrom": 3.56, "interaction_energy_ev": -0.141}
{"distance_angstrom": 4.06, "interaction_energy_ev": -0.073}
{"distance_angstrom": 4.56, "interaction_energy_ev": -0.038}
{"distance_angstrom": 5.56, "interaction_energy_ev": -0.010}
{"distance_angstrom": 6.56, "interaction_energy_ev": -0.003}
{"distance_angstrom": 8.56, "interaction_energy_ev": -0.001}